Conformers, calculated (isolated molecules, atoms numbered as in the SMILES, hydrogens last, from a machine-learned potential, ±0.1 kcal/mol)

C=C(C)c1cccnc1-c1ccncc1:

{"conformer": "1", "shape": "C1-C2-C4-C5 -57°; N8-C9-C10-C11 -41°", "relative_energy_kcal_per_mol": 0.00}
{"conformer": "2", "shape": "C1-C2-C4-C5 120°; N8-C9-C10-C11 -42°", "relative_energy_kcal_per_mol": 1.19}

C=C(C)c1cccnc1C(=O)O:

{"conformer": "1", "shape": "C1-C2-C4-C5 69°; N8-C9-C10-O11 -179°; C9-C10-O12-H21 0°; hydrogen bond O12-H···N8 1.91 Å", "relative_energy_kcal_per_mol": 0.00}
{"conformer": "2", "shape": "C1-C2-C4-C5 93°; N8-C9-C10-O11 143°; C9-C10-O12-H21 178°", "relative_energy_kcal_per_mol": 4.35}
{"conformer": "3", "shape": "C1-C2-C4-C5 -122°; N8-C9-C10-O11 65°; C9-C10-O12-H21 -180°", "relative_energy_kcal_per_mol": 5.13}
{"conformer": "4", "shape": "C1-C2-C4-C5 -55°; N8-C9-C10-O11 -50°; C9-C10-O12-H21 -179°", "relative_energy_kcal_per_mol": 5.84}